Bonds broken and formed (computed, isolated molecules, 298.15 K, bond dissociation enthalpies in kJ/mol, ±2 kJ/mol)

CC(=O)OCC(F)(F)F + OO → CC(=O)OCO + OC(F)(F)F: ΔH -287.9 kJ/mol
  broken: C-C in CC(=O)OCC(F)(F)F 403.5, O-O in OO 209.5
  formed: C-O in CC(=O)OCO 421.3, C-O in OC(F)(F)F 479.6